**Computed isomers of C12H18BN5O2 (isolated molecules, 298.15 K, machine-learned potential, ±1.3 kJ/mol)**

isomer: enthalpy above the lowest of these (kJ/mol)
- C[C@@H]([C@H]1CCCc2cnn(C)c21)n1cnnc1B(O)O: 0
- C[C@@H]([C@@H]1CCCc2cnn(C)c21)n1cnnc1B(O)O: 1